## Vibrations, calculated (gas phase, harmonic)

### CC(C)C/C(O)=C\c1cccs1, C10H14OS

Vibrational wavenumbers, cm⁻¹: 14, 32, 62, 110, 118, 169, 224, 248, 258, 328, 355, 373, 387, 422, 440, 466, 508, 576, 621, 626, 704, 759, 797, 816, 841, 848, 866, 880, 913, 914, 936, 977, 980, 1058, 1094, 1117, 1145, 1153, 1200, 1223, 1243, 1267, 1297, 1310, 1375, 1380, 1388, 1407, 1422, 1441, 1476, 1487, 1492, 1500, 1510, 1514, 1572, 1713, 3025, 3027, 3038, 3051, 3097, 3102, 3110, 3111, 3114, 3126, 3210, 3224, 3254, 3817
Zero-point energy: 5.930 eV
Entropy at 298.15 K (vibrations below 60 cm^-1 counted as 60): 470.0 J/(mol K)
Rotational constants (GHz): 1.295, 0.470, 0.428

### CC(C)C/C(O)=C/c1ccncc1, C11H15NO

Vibrational wavenumbers, cm⁻¹: 36, 44, 70, 70, 143, 168, 226, 254, 264, 278, 350, 364, 384, 411, 418, 500, 515, 550, 632, 675, 709, 760, 784, 831, 842, 871, 896, 901, 925, 937, 978, 980, 986, 1004, 1010, 1090, 1109, 1121, 1153, 1168, 1202, 1226, 1244, 1253, 1270, 1307, 1337, 1369, 1375, 1390, 1406, 1414, 1423, 1446, 1476, 1493, 1500, 1511, 1515, 1530, 1591, 1644, 1712, 3025, 3026, 3031, 3049, 3086, 3096, 3104, 3111, 3116, 3166, 3172, 3184, 3193, 3196, 3779
Zero-point energy: 6.532 eV
Entropy at 298.15 K (vibrations below 60 cm^-1 counted as 60): 472.4 J/(mol K)
Rotational constants (GHz): 2.297, 0.338, 0.315